Acidities (calculated, gas phase, 298.15 K, from a machine-learned potential, ±2 kJ/mol)

**COc1ccc2c(C(=O)O)c[nH]c2c1**

ion formed,atom,deprotonation enthalpy (kJ/mol)
COc1ccc2c(C(=O)O)c[n-]c2c1,N,1409
COc1ccc2c(C(=O)[O-])c[nH]c2c1,O,1441

**COc1ccc2c(C(C)C)c[nH]c2c1**

ion formed,atom,deprotonation enthalpy (kJ/mol)
COc1ccc2c(C(C)C)c[n-]c2c1,N,1465

**COc1ccc2c(C)c[nH]c2c1**

ion formed,atom,deprotonation enthalpy (kJ/mol)
COc1ccc2c(C)c[n-]c2c1,N,1469